Relaxed molecules: computed positions (Å); atoms in the order of the SMILES, hydrogens last

O=C(O)[C@@H](F)CC(F)F

atom,x (Å),y (Å),z (Å)
O1,-1.959,-1.810,0.949
C2,-1.133,-1.476,0.152
O3,-0.383,-2.329,-0.572
C4,-0.760,-0.046,-0.187
F5,-1.663,0.797,0.413
C6,0.636,0.285,0.305
C7,1.023,1.695,-0.056
F8,1.040,1.832,-1.410
F9,2.280,1.942,0.389
H10,-0.642,-3.221,-0.309
H11,-0.830,0.091,-1.266
H12,0.673,0.178,1.389
H13,1.358,-0.394,-0.145
H14,0.360,2.456,0.350

Bonds of each atom but hydrogen, with their lengths:
O1: C2 1.195
C2: O1 1.195, O3 1.347, C4 1.516
O3: C2 1.347, H10 0.965
C4: C2 1.516, F5 1.373, C6 1.517, H11 1.090
F5: C4 1.373
C6: C4 1.517, C7 1.506, H12 1.090, H13 1.088
C7: C6 1.506, F8 1.361, F9 1.356, H14 1.088
F8: C7 1.361
F9: C7 1.356

Double bond: O1=C2

C4 [C@@H]: H11, F5, C6 clockwise seen from C2

Fc1ccc(-c2cccnc2Br)cc1

atom,x (Å),y (Å),z (Å)
F1,0.774,0.252,4.588
C2,0.525,0.173,3.270
C3,0.157,1.321,2.592
C4,-0.095,1.231,1.229
C5,0.022,0.013,0.561
C6,-0.222,-0.067,-0.900
C7,0.817,0.129,-1.806
C8,0.572,0.055,-3.170
C9,-0.719,-0.213,-3.592
N10,-1.738,-0.407,-2.748
C11,-1.479,-0.333,-1.458
Br12,-2.956,-0.616,-0.305
C13,0.392,-1.124,1.277
C14,0.648,-1.052,2.642
H15,0.072,2.255,3.126
H16,-0.392,2.114,0.679
H17,1.809,0.338,-1.429
H18,1.364,0.205,-3.890
H19,-0.962,-0.280,-4.645
H20,0.476,-2.073,0.767
H21,0.936,-1.922,3.212

Bonds of each atom but hydrogen, with their lengths:
F1: C2 1.344
C2: F1 1.344, C3 1.383, C14 1.382
C3: C2 1.383, C4 1.389, H15 1.079
C4: C3 1.389, C5 1.394, H16 1.082
C5: C4 1.394, C6 1.483, C13 1.394
C6: C5 1.483, C7 1.392, C11 1.401
C7: C6 1.392, C8 1.388, H17 1.082
C8: C7 1.388, C9 1.384, H18 1.081
C9: C8 1.384, N10 1.337, H19 1.083
N10: C9 1.337, C11 1.318
C11: C6 1.401, N10 1.318, Br12 1.895
Br12: C11 1.895
C13: C5 1.394, C14 1.391, H20 1.081
C14: C2 1.382, C13 1.391, H21 1.079

Aromatic bonds: C2:C3, C2:C14, C3:C4, C4:C5, C5:C13, C6:C7, C6:C11, C7:C8, C8:C9, C9:N10, N10:C11, C13:C14